**Computed bond strengths (isolated molecules, 298.15 K, some bonds left out, machine-learned potential, ±0.5 kcal/mol)**

COC1CCCC(OC)O1

bond	radicals formed	bond dissociation enthalpy (kcal/mol)
C-H	COC1[CH]CCC(OC)O1 + [H]	101.5
C-H	COC1C[CH]CC(OC)O1 + [H]	99.5
C-H	[CH2]OC1CCCC(OC)O1 + [H]	98.6
C-H	CO[C]1CCCC(OC)O1 + [H]	95.2
C-O	C[O] + COC1CCC[CH]O1	90.2
C-O	[CH3] + COC1CCCC([O])O1	83.1

COC1CCCC(SC)O1

bond	radicals formed	bond dissociation enthalpy (kcal/mol)
C-H	COC1[CH]CCC(SC)O1 + [H]	101.2
C-H	COC1CC[CH]C(SC)O1 + [H]	98.9
C-H	COC1C[CH]CC(SC)O1 + [H]	98.9
C-H	[CH2]OC1CCCC(SC)O1 + [H]	98.6
C-H	CO[C]1CCCC(SC)O1 + [H]	95.1
C-H	[CH2]SC1CCCC(OC)O1 + [H]	94.1
C-H	COC1CCC[C](SC)O1 + [H]	92.0
C-O	C[O] + CSC1CCC[CH]O1	90.2
C-O	[CH3] + CSC1CCCC([O])O1	82.8
C-S	COC1CCCC([S])O1 + [CH3]	73.9
C-S	COC1CCC[CH]O1 + C[S]	70.9

COC1CCCC([N+](=O)[O-])O1

bond	radicals formed	bond dissociation enthalpy (kcal/mol)
C-H	COC1[CH]CCC([N+](=O)[O-])O1 + [H]	101.6
C-H	COC1C[CH]CC([N+](=O)[O-])O1 + [H]	100.3
C-H	[CH2]OC1CCCC([N+](=O)[O-])O1 + [H]	98.3
C-O	C[O] + O=[N+]([O-])C1CCC[CH]O1	91.2
C-O	[CH3] + [O]C1CCCC([N+](=O)[O-])O1	83.7
C-N	COC1CCC[CH]O1 + O=[N+][O-]	59.6

COC1CCCCO1

bond	radicals formed	bond dissociation enthalpy (kcal/mol)
C-H	COC1[CH]CCCO1 + [H]	101.2
C-H	COC1CC[CH]CO1 + [H]	100.2
C-H	COC1C[CH]CCO1 + [H]	99.7
C-H	COC1CCC[CH]O1 + [H]	96.8
C-H	[CH2]OC1CCCCO1 + [H]	96.8
C-H	CO[C]1CCCCO1 + [H]	95.4
C-O	C[O] + [CH]1CCCCO1	90.9
C-O	[CH3] + [O]C1CCCCO1	84.3

CS(=O)(=O)C1CCCC(Br)O1

bond	radicals formed	bond dissociation enthalpy (kcal/mol)
C-H	[CH2]S(=O)(=O)C1CCCC(Br)O1 + [H]	105.3
C-H	CS(=O)(=O)C1C[CH]CC(Br)O1 + [H]	100.0
C-H	CS(=O)(=O)C1[CH]CCC(Br)O1 + [H]	99.6
C-H	CS(=O)(=O)C1CCC[C](Br)O1 + [H]	98.9
C-H	CS(=O)(=O)[C]1CCCC(Br)O1 + [H]	96.2
C-S	[CH3] + O=[S](=O)C1CCCC(Br)O1	73.5
C-Br	CS(=O)(=O)C1CCC[CH]O1 + [Br]	71.0
C-S	C[S](=O)=O + BrC1CCC[CH]O1	68.5

CS(=O)(=O)C1CCCC(C#N)O1

bond	radicals formed	bond dissociation enthalpy (kcal/mol)
C-C	CS(=O)(=O)C1CCC[CH]O1 + [C]#N	114.5
C-H	[CH2]S(=O)(=O)C1CCCC(C#N)O1 + [H]	104.8
C-H	CS(=O)(=O)C1CC[CH]C(C#N)O1 + [H]	101.5
C-H	CS(=O)(=O)C1C[CH]CC(C#N)O1 + [H]	99.9
C-H	CS(=O)(=O)[C]1CCCC(C#N)O1 + [H]	95.9
C-H	CS(=O)(=O)C1CCC[C](C#N)O1 + [H]	88.6
C-S	[CH3] + N#CC1CCCC([S](=O)=O)O1	71.3
C-S	C[S](=O)=O + N#CC1CCC[CH]O1	68.1

CS(=O)(=O)C1CCCC(C(=O)O)O1

bond	radicals formed	bond dissociation enthalpy (kcal/mol)
O-H	CS(=O)(=O)C1CCCC(C([O])=O)O1 + [H]	110.6
C-O	CS(=O)(=O)C1CCCC([C]=O)O1 + [OH]	108.7
C-H	[CH2]S(=O)(=O)C1CCCC(C(=O)O)O1 + [H]	105.1
C-H	CS(=O)(=O)C1CC[CH]C(C(=O)O)O1 + [H]	100.4
C-H	CS(=O)(=O)C1C[CH]CC(C(=O)O)O1 + [H]	99.6
C-H	CS(=O)(=O)[C]1CCCC(C(=O)O)O1 + [H]	94.8
C-C	CS(=O)(=O)C1CCC[CH]O1 + O=[C]O	88.1
C-S	[CH3] + O=C(O)C1CCCC([S](=O)=O)O1	71.1
C-S	C[S](=O)=O + O=C(O)C1CCC[CH]O1	67.4

CS(=O)(=O)C1CCCC(C(F)(F)F)O1

bond	radicals formed	bond dissociation enthalpy (kcal/mol)
C-F	CS(=O)(=O)C1CCCC([C](F)F)O1 + [F]	127.2
C-H	[CH2]S(=O)(=O)C1CCCC(C(F)(F)F)O1 + [H]	103.4
C-H	CS(=O)(=O)C1CC[CH]C(C(F)(F)F)O1 + [H]	99.9
C-H	CS(=O)(=O)C1C[CH]CC(C(F)(F)F)O1 + [H]	98.8
C-H	CS(=O)(=O)C1CCC[C](C(F)(F)F)O1 + [H]	96.5
C-H	CS(=O)(=O)[C]1CCCC(C(F)(F)F)O1 + [H]	95.5
C-C	CS(=O)(=O)C1CCC[CH]O1 + F[C](F)F	95.5
C-S	[CH3] + O=[S](=O)C1CCCC(C(F)(F)F)O1	69.9
C-S	C[S](=O)=O + FC(F)(F)C1CCC[CH]O1	67.1